## Geometry, computed (gas phase, Å, at the energy minimum)

### C=C[C@]12CCN[C@@H]1OC[C@H](C(F)(F)F)CC2, C11H16F3NO

Rotational constants (GHz): 1.058, 0.320, 0.293

32
C11H16F3NO
C -0.9845 -0.8664 0.5701
H -1.6578 3.4781 0.0767
H -2.7722 1.5374 0.9281
H 1.0128 3.1269 0.5987
C -0.9482 0.5937 0.1455
C 1.4627 -1.5178 0.2532
F 3.5841 -2.5495 0.3273
H -0.7752 -0.9266 1.6426
H -2.6602 -0.8971 -1.5391
H 2.9679 0.0309 0.2218
C 0.0117 -1.7558 -0.1805
H -1.9926 -1.2608 0.4365
C 2.2955 -2.7549 0.0122
C -1.4300 0.8123 -1.2709
H -1.0625 1.7146 -1.7449
H -0.2386 -2.7973 0.0222
H -2.5826 0.2902 -2.9436
C -1.0578 2.9127 0.7908
H -1.4990 1.2543 2.1225
C 0.4677 1.1749 0.2707
H 1.4831 -1.3823 1.3371
C -1.6962 1.5471 1.0885
F 2.2641 -3.1478 -1.2674
H 2.6034 -0.6455 -1.3695
F 1.8763 -3.7906 0.7509
H 0.9132 0.8579 1.2287
N 0.2543 2.5982 0.1991
C -2.2680 0.0255 -1.9444
H -0.9649 3.5139 1.6955
O 1.3121 0.7496 -0.7747
C 2.1622 -0.3226 -0.4284
H -0.0808 -1.6030 -1.2554

### OB(O)[C@]12C[C@H]1C[C@H](C(F)(F)F)CN2, C7H11BF3NO2

Rotational constants (GHz): 1.603, 0.353, 0.326

25
C7H11BF3NO2
H 1.6822 -0.6659 0.6850
F 2.9923 -0.9532 -1.5867
B -1.6723 -0.6382 2.0543
O -2.8530 -1.2942 1.8694
C -0.9887 0.0801 0.8503
H -0.2608 -0.0922 3.1778
H -2.9226 0.6480 -0.1254
C 1.1553 0.4464 -1.0741
C 1.4186 0.3623 0.4303
H -1.4771 1.6313 -0.6569
H 0.8299 1.4599 -1.3220
C 2.4211 0.2277 -1.8629
H -0.2301 -0.4223 -2.4927
H -3.1674 -1.7003 2.6792
F 2.2011 0.2583 -3.1834
O -1.0748 -0.6052 3.2737
C -1.1040 -0.5452 -0.5354
H 0.1338 1.7556 1.1571
H 2.2542 0.9990 0.7163
H -1.7072 -1.4423 -0.5637
C -1.8506 0.7060 -0.2382
C 0.0896 -0.5748 -1.4615
H 0.5416 -1.5676 -1.4068
F 3.3337 1.1734 -1.5964
N 0.2556 0.7534 1.2128